Reaction energies, computed (isolated molecules, 298.15 K, machine-learned potential, ±0.03 eV)

reaction	heat of reaction (eV)
COC(C)CCBr + C → CCBr + COC(C)C	0.162
COC(C)CCBr + N → COC(C)CCN + Br	0.310
COC(C)CCBr + ClCl → COC(CCl)CCBr + Cl	-1.189
COC(C)CCBr + ClCl → COC(C)C(Cl)CBr + Cl	-1.241
NC1CC1CO + C → CC1CC1N + CO	0.321
NC1CC1CO + [H][H] → NCCCCO	-1.508
NC1CC1CO + [H][H] → CC(CN)CO	-1.573
NC1CC1CO + ClCl → NC1(Cl)CC1CO + Cl	-1.421
CC(=O)OCSCS + O → CC(=O)O + OCSCS	0.159
CC(=O)OCSCS + ClCl → O=C(CCl)OCSCS + Cl	-0.929
CC(=O)OCSCS + C → CC + O=COCSCS	0.449
CC(=O)OCSCS + OO → CC(=O)OCS(=O)CS + O	-2.141
c1ncc2c(n1)CC2 + O[N+](=O)[O-] → O=[N+]([O-])c1ncc2c(n1)CC2 + O	-1.078
c1ncc2c(n1)CC2 + ClCl → Clc1ncc2c(n1)CC2 + Cl	-1.289
c1ncc2c(n1)CC2 + ClCl → ClC1Cc2ncncc21 + Cl	-1.225
c1ncc2c(n1)CC2 + O[N+](=O)[O-] → O=[N+]([O-])c1ncnc2c1CC2 + O	-1.204
COCOC(=O)OCS + O → COCOC(=O)O + OCS	0.132
COCOC(=O)OCS + O → COCO + O=C(O)OCS	0.064
COCOC(=O)OCS + ClCl → O=C(OCS)OCOCCl + Cl	-1.313
COCOC(=O)OCS + ClCl → COCOC(=O)OC(S)Cl + Cl	-1.073
NCC(=O)CCC(N)=O + C → CCN + NC(=O)CCC=O	0.475
NCC(=O)CCC(N)=O + ClCl → NC(=O)CCC(=O)C(N)Cl + Cl	-1.388
NCC(=O)CCC(N)=O + CN → CN=C(CN)CCC(N)=O + O	0.077
NCC(=O)CCC(N)=O + [H][H] → NCC(O)CCC(N)=O	-0.607
CSc1ccncc1C + ClCl → CSc1ccncc1CCl + Cl	-1.187
CSc1ccncc1C + ClCl → CSc1cc(Cl)ncc1C + Cl	-1.495
CSc1ccncc1C + ClCl → CSc1ccnc(Cl)c1C + Cl	-1.353
CSc1ccncc1C + ClCl → Cc1cnccc1SCCl + Cl	-1.187
CCCC(C)C1CC1 + [H][H] → CCCC(C)CCC	-1.515
CCCC(C)C1CC1 + C → CCC1CC1 + CCCC	0.183
CCCC(C)C1CC1 + C → CC + CCC(C)C1CC1	0.118
CCCC(C)C1CC1 + ClCl → CCC(Cl)C(C)C1CC1 + Cl	-1.379
CC(C)c1ccsn1 + ClCl → CC(C)(Cl)c1ccsn1 + Cl	-1.372
CC(C)c1ccsn1 + O[N+](=O)[O-] → CC(C)c1cc([N+](=O)[O-])sn1 + O	-1.030
CC(C)c1ccsn1 + O[N+](=O)[O-] → CC(C)c1nscc1[N+](=O)[O-] + O	-1.136
CC(C)c1ccsn1 + C → CC + CCc1ccsn1	0.180
COCC1COC1=O + ClCl → COCC1(Cl)COC1=O + Cl	-1.176
COCC1COC1=O + C → CC1COC1=O + COC	0.228
COCC1COC1=O + ClCl → COC(Cl)C1COC1=O + Cl	-1.462
SC1CC1 + ClCl → SC1(Cl)CC1 + Cl	-1.198
SC1CC1 + ClCl → SC1CC1Cl + Cl	-1.205
SC1CC1 + [H][H] → CC(C)S	-1.674
SC1CC1 + [H][H] → CCCS	-1.592
NC1COC1=O + ClCl → NC1C(=O)OC1Cl + Cl	-1.307
NC1COC1=O + ClCl → NC1(Cl)COC1=O + Cl	-1.325